Relaxed molecules, computed positions (Å). Atoms in the order of the SMILES, hydrogens last

# C=CO[C@H](/C=C/c1ccc(C)cc1)C1CC1

atom x y z
C1 -0.356 3.603 -0.128
C2 -0.738 3.193 -1.338
O3 -1.427 2.073 -1.669
C4 -1.956 1.290 -0.603
C5 -0.937 0.376 0.013
C6 0.306 0.209 -0.445
C7 1.323 -0.694 0.106
C8 1.053 -1.639 1.104
C9 2.057 -2.457 1.597
C10 3.367 -2.370 1.115
C11 4.445 -3.253 1.673
C12 3.633 -1.441 0.116
C13 2.627 -0.618 -0.382
C14 -3.112 0.509 -1.159
C15 -4.442 1.184 -1.291
C16 -4.231 0.142 -0.227
H17 0.171 4.540 -0.051
H18 -0.523 3.034 0.772
H19 -0.517 3.765 -2.228
H20 -2.344 1.973 0.165
H21 -1.297 -0.182 0.871
H22 0.621 0.804 -1.295
H23 0.049 -1.745 1.491
H24 1.822 -3.183 2.365
H25 4.693 -2.966 2.695
H26 5.354 -3.185 1.078
H27 4.128 -4.295 1.693
H28 4.635 -1.357 -0.283
H29 2.857 0.099 -1.159
H30 -2.839 -0.215 -1.915
H31 -5.058 0.927 -2.139
H32 -4.502 2.216 -0.980
H33 -4.161 0.481 0.796
H34 -4.701 -0.821 -0.354

# C#C[C@H](O)C(=O)CC(=O)OC

atom x y z
C1 -2.783 -0.538 0.660
C2 -2.152 -0.304 -0.340
C3 -1.341 -0.025 -1.531
O4 -2.059 -0.234 -2.713
C5 -0.083 -0.902 -1.519
O6 0.198 -1.530 -2.512
C7 0.736 -1.003 -0.257
C8 1.073 0.327 0.371
O9 0.989 1.395 -0.179
O10 1.517 0.159 1.618
C11 1.908 1.374 2.276
H12 -3.361 -0.737 1.527
H13 -0.991 1.010 -1.472
H14 -1.519 -0.839 -3.241
H15 1.662 -1.526 -0.490
H16 0.188 -1.603 0.469
H17 2.259 1.070 3.254
H18 1.057 2.042 2.361
H19 2.698 1.865 1.716

# N#C[C@H]1C=CCC[C@@H]1[SiH3]

atom x y z
N1 0.942 3.380 0.449
C2 0.811 2.233 0.539
C3 0.625 0.781 0.647
C4 -0.290 0.477 1.812
C5 -1.253 -0.442 1.757
C6 -1.518 -1.296 0.553
C7 -0.362 -1.243 -0.437
C8 0.097 0.199 -0.680
Si9 1.359 0.280 -2.073
H10 1.615 0.358 0.858
H11 -0.131 1.052 2.716
H12 -1.881 -0.588 2.626
H13 -2.439 -0.960 0.069
H14 -1.700 -2.324 0.870
H15 -0.654 -1.711 -1.378
H16 0.480 -1.821 -0.043
H17 -0.775 0.792 -0.977
H18 1.791 1.665 -2.335
H19 2.532 -0.533 -1.684
H20 0.754 -0.297 -3.290

# NC(N)CB(O)O

atom x y z
N1 1.054 -1.928 0.348
C2 0.408 -0.784 -0.270
N3 -0.982 -0.979 -0.722
C4 0.448 0.405 0.681
B5 -0.127 1.757 0.087
O6 0.331 2.933 0.606
O7 -1.060 1.782 -0.899
H8 0.616 -2.149 1.233
H9 0.994 -2.748 -0.241
H10 0.978 -0.548 -1.171
H11 -1.559 -1.249 0.067
H12 -1.031 -1.735 -1.393
H13 -0.137 0.148 1.574
H14 1.470 0.549 1.029
H15 -0.105 3.683 0.195
H16 -1.299 0.863 -1.122

# NC(=O)CNC(=O)[C@H](N)Oc1ccccc1

atom x y z
N1 -3.177 2.779 0.990
C2 -2.062 3.230 1.607
O3 -1.658 4.375 1.540
C4 -1.328 2.165 2.419
N5 -0.729 1.146 1.581
C6 -1.433 0.106 1.115
O7 -2.628 -0.066 1.336
C8 -0.682 -0.914 0.254
N9 -0.857 -2.270 0.721
O10 0.678 -0.561 0.242
C11 1.447 -0.976 -0.822
C12 1.062 -1.968 -1.716
C13 1.918 -2.293 -2.767
C14 3.140 -1.653 -2.919
C15 3.516 -0.673 -2.005
C16 2.673 -0.331 -0.958
H17 -3.423 1.803 1.037
H18 -3.671 3.407 0.382
H19 -0.546 2.664 2.981
H20 -2.023 1.678 3.103
H21 0.235 1.212 1.302
H22 -1.103 -0.838 -0.753
H23 -0.465 -2.350 1.652
H24 -1.850 -2.456 0.800
H25 0.138 -2.505 -1.575
H26 1.620 -3.065 -3.462
H27 3.795 -1.916 -3.736
H28 4.466 -0.168 -2.109
H29 2.947 0.432 -0.243

# COC(Cc1ccc(F)cc1)(OC)[S@](C)=O

atom x y z
C1 -3.417 1.522 -0.135
O2 -2.347 1.002 -0.920
C3 -1.242 0.506 -0.226
C4 -0.328 -0.047 -1.318
C5 0.979 -0.636 -0.864
C6 2.031 0.170 -0.426
C7 3.230 -0.383 0.009
C8 3.366 -1.758 -0.010
F9 4.522 -2.301 0.407
C10 2.354 -2.591 -0.449
C11 1.161 -2.019 -0.875
O12 -0.673 1.457 0.626
C13 -0.405 2.718 0.020
S14 -1.856 -0.852 0.915
C15 -0.473 -0.963 2.055
O16 -1.882 -2.089 0.094
H17 -4.074 0.724 0.205
H18 -3.967 2.192 -0.788
H19 -3.045 2.073 0.729
H20 -0.163 0.772 -2.021
H21 -0.912 -0.802 -1.839
H22 1.919 1.246 -0.412
H23 4.049 0.234 0.350
H24 2.501 -3.661 -0.450
H25 0.343 -2.653 -1.186
H26 -1.322 3.210 -0.297
H27 0.254 2.616 -0.843
H28 0.088 3.313 0.783
H29 -0.741 -1.776 2.729
H30 -0.400 -0.026 2.600
H31 0.451 -1.191 1.535